**Reaction enthalpies from bond strengths, calculated (gas phase, 298.15 K, bond dissociation enthalpies in kcal/mol, ±0.5 kcal/mol)**

CSC(C)CCC1CC1 + hydrogen chloride, Cl -> chloromethylcyclopropane, ClCC1CC1 + CSC(C)C
Broken: C-C in CSC(C)CCC1CC1 85.2, Cl-H in hydrogen chloride, Cl 103.0
Formed: C-Cl in chloromethylcyclopropane, ClCC1CC1 82.3, C-H in CSC(C)C 100.5
ΔH = 188.2 - 182.8 = 5.4 kcal/mol